# Tautomeric equilibria, computed (isolated molecules, 298.15 K, from a machine-learned potential, ±3 kJ/mol)

tautomer A: tautomer B, ΔH (A to B) (kJ/mol), ΔG (A to B) (kJ/mol)
C#Cc1ccc2ccc(N)nc2c1: C#Cc1ccc2ccc(=N)[nH]c2c1, 38, 38
C#Cc1ccc2ccc(NC(C)=O)nc2c1: C#Cc1ccc2ccc(=NC(C)=O)[nH]c2c1, 21, 23
C#Cc1ccc2ccc(NC(C)=O)nc2c1: C#Cc1ccc2ccc(=NC(=C)O)[nH]c2c1, 118, 122
C#Cc1ccc2ccc(NC(C)=O)nc2c1: C#Cc1ccc2ccc(N=C(C)O)nc2c1, 22, 26
C#Cc1ccc2ccc(NC(C)=O)nc2c1: C#Cc1ccc2ccc(NC(=C)O)nc2c1, 84, 88